**Conformers, computed (isolated molecules, atoms numbered as in the SMILES, hydrogens last, ±0.1 kcal/mol)**

CN[C@H]1C[C@@H](O)C[C@@H]1Cl:

conformer: shape | energy above the lowest (kcal/mol)
1: C1-N2-C3-C4 171°; C4-C5-O6-H18 56°; hydrogen bond O6-H···N2 2.10 Å | 0.00
2: C1-N2-C3-C4 69°; C4-C5-O6-H18 -179° | 2.09
3: C1-N2-C3-C4 70°; C4-C5-O6-H18 -58° | 2.19
4: C1-N2-C3-C4 80°; C4-C5-O6-H18 -68° | 2.64
5: C1-N2-C3-C4 163°; C4-C5-O6-H18 -75° | 3.09

CC[C@H]1CC[C@H]1c1ccccc1:

1: C1-C2-C3-C4 75°; C5-C6-C7-C8 -13° | 0.00
2: C1-C2-C3-C4 -180°; C5-C6-C7-C8 29° | 0.18
3: C1-C2-C3-C4 179°; C5-C6-C7-C8 -159° | 0.31
4: C1-C2-C3-C4 -48°; C5-C6-C7-C8 162° | 1.32
5: C1-C2-C3-C4 -34°; C5-C6-C7-C8 11° | 2.36

CC[C@H]1CC[C@@H]1c1ccccc1:

1: C1-C2-C3-C4 -174°; C5-C6-C7-C8 -55° | 0.00
2: C1-C2-C3-C4 68°; C5-C6-C7-C8 130° | 0.13
3: C1-C2-C3-C4 67°; C5-C6-C7-C8 -131° | 0.67
4: C1-C2-C3-C4 -173°; C5-C6-C7-C8 -98° | 0.85
5: C1-C2-C3-C4 -56°; C5-C6-C7-C8 -50° | 1.31

O=C(O)[C@H](CC1CC1)c1ccc([N+](=O)[O-])cc1:

1: O1-C2-O3-H18 1°; O1-C2-C4-C5 48°; C2-C4-C5-C6 67°; C4-C5-C6-C7 -158°; C2-C4-C9-C10 -126° | 0.00
2: O1-C2-O3-H18 1°; O1-C2-C4-C5 33°; C2-C4-C5-C6 177°; C4-C5-C6-C7 -81°; C2-C4-C9-C10 57° | 0.09
3: O1-C2-O3-H18 1°; O1-C2-C4-C5 33°; C2-C4-C5-C6 174°; C4-C5-C6-C7 158°; C2-C4-C9-C10 -128° | 0.27